**Proton affinities of O=CC1CCN(F)CC1 (calculated, isolated molecules, 298.15 K, machine-learned potential, ±2 kJ/mol)**

ion formed: atom, proton affinity (kJ/mol)
- [OH+]=CC1CCN(F)CC1: O, 780.0